## Geometry, calculated (isolated molecules, Å, at the energy minimum)

### COc1ncnnc1S(C)(=O)=O, C5H7N3O3S

Rotational constants (GHz): 1.251, 0.790, 0.538

19
C5H7N3O3S
C 1.1907 1.9760 1.2924
N 1.7112 -0.1305 0.6221
H 1.7387 -2.8700 0.5080
H -2.7019 2.0151 0.8238
N -0.0594 1.9705 0.7937
O -1.6001 0.7001 -0.3459
C 0.5125 -0.2157 0.1076
O -0.9837 -2.3387 0.0536
C -0.4106 0.8606 0.1911
C 1.5198 -2.7196 -0.5434
H -2.1127 2.6802 -0.7132
H -3.4196 1.4598 -0.7167
H 2.3456 -2.2367 -1.0543
S 0.0669 -1.7412 -0.7112
H 1.5083 2.8794 1.7932
N 2.0822 1.0058 1.2445
H 1.2564 -3.6589 -1.0261
O -0.1275 -1.4345 -2.0948
C -2.5167 1.7983 -0.2244

### COc1ncns1, C3H4N2OS

Rotational constants (GHz): 5.344, 1.881, 1.404

11
C3H4N2OS
N -0.3643 2.1177 1.6624
N -0.8182 0.2913 0.2943
C 0.4820 0.3489 0.2300
H 0.0103 -2.1180 -0.5089
H -0.1141 -1.0316 -1.9053
H -2.2848 1.4427 1.3023
S 1.1445 1.6362 1.1648
C -1.2311 1.3084 1.1116
C 0.5692 -1.4843 -1.1920
O 1.2638 -0.4638 -0.4599
H 1.3428 -2.0477 -1.6993

### COc1ncoc1C(=O)C[C@@H]1CCC[C@@H]1[C@@H](C)c1ncccc1F, C18H21FN2O3

Rotational constants (GHz): 0.346, 0.232, 0.186

45
C18H21FN2O3
H -3.3701 2.1181 -1.5129
C 3.2118 -2.1895 1.9047
C -0.5936 2.8110 -1.5577
H -4.5933 1.0891 0.3579
H 1.1973 2.1815 3.2327
F 2.0744 0.7754 -1.5940
H 3.0514 -1.9023 2.9377
H -0.3703 0.6916 -1.6124
C -4.1821 0.4146 -0.3977
C 1.4221 1.8746 2.2197
C -2.0610 -0.1547 0.6594
C -0.5660 1.4480 -0.8518
H 3.1427 -3.1672 -2.8043
C 1.9222 -2.2669 -0.0410
H -2.0871 1.9849 0.5157
H -2.0977 0.1483 1.7069
C -3.0786 1.1251 -1.1729
H 3.5282 -3.2277 1.8397
O 1.9461 -2.0100 1.2655
C 2.7217 1.5552 1.8539
O 1.3060 -2.5320 -2.1307
N 0.3839 1.8296 1.3797
H 3.9660 -1.5544 1.4460
H -0.8279 3.5972 -0.8387
H 0.3731 3.0335 -2.0089
C -1.9094 1.1605 -0.1792
O -1.2562 -1.6544 -1.7529
C 0.5915 1.4568 0.1142
H -3.9600 -1.1488 1.1314
C 2.9615 1.1724 0.5396
H 3.5247 1.6074 2.5743
H -5.0045 0.0794 -1.0281
C 0.8494 -2.1448 -0.8890
H -3.2991 -1.5392 -0.4568
H -1.3444 2.8241 -2.3449
C 2.5847 -2.8393 -1.9456
C 1.8802 1.1346 -0.3126
H -0.0517 -0.8349 1.1207
H -2.7997 0.5282 -2.0449
C -0.9371 -1.1890 0.5958
H 3.9455 0.9104 0.1779
N 3.0239 -2.7091 -0.7304
H -1.2561 -2.0833 1.1443
C -3.4361 -0.7385 0.2678
C -0.5261 -1.6656 -0.7785

### COc1ncoc1C(=O)C[C@@H]1CCC[C@@H]1[C@H](C)c1ncccc1F, C18H21FN2O3

Rotational constants (GHz): 0.311, 0.213, 0.167

45
C18H21FN2O3
C 1.0640 1.8304 -0.0837
O 1.2508 -1.8068 -1.6340
O -2.0403 -2.9406 -1.9619
H -0.5400 -0.5123 0.2056
H -2.6179 1.0902 1.7650
C -0.0739 0.2470 2.1123
C -1.2985 -4.0187 -1.7316
H 0.3387 0.2251 -2.1028
H -0.6153 3.9025 -1.3389
C -0.4536 1.6263 0.0765
C -0.9888 1.7874 -1.3590
H -2.9179 0.3376 0.1882
H -1.8055 -4.9661 -1.6904
N -0.1925 1.2564 2.9820
H -2.5888 -0.6678 1.5993
C 0.7250 -0.8475 2.4272
H -0.8489 2.4638 0.6594
C -0.8356 0.3433 0.8143
C 1.2315 2.7653 -1.3034
C 1.2807 0.1314 4.5050
C 1.4147 -0.9284 3.6193
H -0.7384 0.9149 -3.3059
H 1.7944 0.1325 5.4547
H 1.5020 2.2452 0.8226
N -0.0269 -3.8050 -1.5819
O -2.8727 -0.3464 -2.2238
H 1.7310 3.6960 -1.0413
C -0.6745 0.5887 -2.2639
H 3.2058 -1.9341 -1.1878
C -0.1978 3.0154 -1.8178
H -2.0637 1.9661 -1.3835
C -2.3356 0.2704 1.1048
C 0.0870 -2.4451 -1.7303
C 0.4662 1.1957 4.1393
C -1.1468 -1.8894 -1.9692
H 2.0284 -1.7912 3.8329
C -1.6736 -0.5412 -2.1479
H 0.3365 2.0398 4.8037
H 2.5576 -3.3782 -2.0132
H 2.1838 -3.0949 -0.2987
H 1.8367 2.2866 -2.0731
H -0.2432 3.1704 -2.8956
H 1.5506 0.8681 -0.2627
C 2.3689 -2.6197 -1.2580
F 0.8366 -1.8634 1.5484

### COc1ncoc1C(=O)C[C@@H]1CCC[C@H]1[C@H](C)c1ncccc1F, C18H21FN2O3

Rotational constants (GHz): 0.343, 0.236, 0.208

45
C18H21FN2O3
O 2.7792 -1.1481 -0.5940
C -0.4544 -0.0631 2.1475
N -0.1276 -2.2185 1.0683
H 0.9097 3.4640 -0.2156
C 0.8323 0.6343 1.6756
C 1.2716 1.7439 2.6626
H -1.1913 -1.1868 3.8510
C -2.3577 -1.9413 -0.5761
H 1.5817 3.8907 2.3386
O -0.5784 0.8555 -2.6145
H 0.4232 2.0208 3.2940
H 2.7644 1.3134 -0.2204
H 1.6051 -0.1349 1.5989
H 0.1868 -4.0316 0.1618
C 0.6602 1.3444 0.3056
O 1.1122 -2.1992 -2.5079
C 0.9738 -0.9073 -2.0482
H -0.2764 1.0608 -0.1736
H 0.0713 -3.3022 -3.8984
H -0.3347 3.1385 0.9908
C 1.9275 -0.4130 -1.0565
C -1.7952 1.1072 -3.3232
C -1.9863 -0.9653 0.3257
C -0.0903 -0.3784 -2.7325
C 0.6581 2.8417 0.6436
H 0.0003 0.0463 4.2645
H -2.5789 0.4353 -2.9800
H -1.6510 0.9785 -4.3928
H -1.8098 -3.8848 -1.3221
C 1.6486 2.9471 1.7989
C -0.2721 -0.7021 3.5226
F -2.7216 0.1615 0.3943
C 1.8094 1.0408 -0.6690
N -0.6149 -1.3120 -3.5930
H -3.2281 -1.8013 -1.2007
H 0.5120 -1.4559 3.4790
C 0.1430 -2.3489 -3.4052
C -1.5710 -3.0828 -0.6391
C -0.8764 -1.1143 1.1525
H 1.6605 1.6369 -1.5722
C -0.4636 -3.1676 0.1953
H 2.0739 1.4216 3.3239
H -2.0517 2.1345 -3.0917
H 2.6713 2.8517 1.4306
H -1.2446 0.6901 2.2011